Conformers (calculated, gas phase, atoms numbered as in the SMILES, hydrogens last, ±0.1 kcal/mol):

C=C(C)CC#CC

| conformer | shape | relative energy (kcal/mol) |
| --- | --- | --- |
| 1 | C1-C2-C4-C5 0° | 0.00 |
| 2 | C1-C2-C4-C5 121° | 0.29 |

NC(=O)CC(=O)OCB(O)O

| conformer | shape | relative energy (kcal/mol) |
| --- | --- | --- |
| 1 | H12-N1-C2-O3 -177°; N1-C2-C4-C5 -170°; C2-C4-C5-O6 96°; C4-C5-O7-C8 171°; C5-O7-C8-B9 -76°; hydrogen bond O10-H···O3 1.84 Å | 0.00 |
| 2 | H12-N1-C2-O3 -177°; N1-C2-C4-C5 -171°; C2-C4-C5-O6 98°; C4-C5-O7-C8 172°; C5-O7-C8-B9 -77°; hydrogen bond O11-H···O3 1.87 Å | 3.28 |
| 3 | H12-N1-C2-O3 -3°; N1-C2-C4-C5 40°; C2-C4-C5-O6 105°; C4-C5-O7-C8 176°; C5-O7-C8-B9 69° | 5.57 |
| 4 | H12-N1-C2-O3 173°; N1-C2-C4-C5 -44°; C2-C4-C5-O6 -103°; C4-C5-O7-C8 -174°; C5-O7-C8-B9 -76°; hydrogen bond O11-H···O6 1.93 Å | 7.51 |

CN(c1ccon1)[C@H]1CCCC[C@@H]1SC1CCCCC1

| conformer | shape | relative energy (kcal/mol) |
| --- | --- | --- |
| 1 | C1-N2-C3-C4 -176°; C1-N2-C8-C9 -52°; C12-C13-S14-C15 154°; C13-S14-C15-C16 -74°; N2 on C8 equatorial; S14 on C13 equatorial; S14 on C15 equatorial | 0.00 |
| 2 | C1-N2-C3-C4 -7°; C1-N2-C8-C9 130°; C12-C13-S14-C15 87°; C13-S14-C15-C16 -162°; N2 on C8 equatorial; S14 on C13 equatorial; S14 on C15 equatorial | 0.06 |
| 3 | C1-N2-C3-C4 -11°; C1-N2-C8-C9 130°; C12-C13-S14-C15 79°; C13-S14-C15-C16 -168°; N2 on C8 equatorial; S14 on C13 equatorial; S14 on C15 axial | 0.30 |
| 4 | C1-N2-C3-C4 -18°; C1-N2-C8-C9 -67°; C12-C13-S14-C15 -91°; C13-S14-C15-C16 -168°; N2 on C8 equatorial; S14 on C13 equatorial; S14 on C15 equatorial | 0.60 |
| 5 | C1-N2-C3-C4 6°; C1-N2-C8-C9 -78°; C12-C13-S14-C15 -38°; C13-S14-C15-C16 170°; N2 on C8 equatorial; S14 on C13 equatorial; S14 on C15 equatorial | 1.78 |

C[Si](C)(C)O[C@H]([C@H]1CCCCNC1)n1cnnn1

| conformer | shape | relative energy (kcal/mol) |
| --- | --- | --- |
| 1 | C1-Si2-O5-C6 -57°; Si2-O5-C6-C7 -147°; O5-C6-C7-C8 55°; O5-C6-N14-C15 49° | 0.00 |
| 2 | C1-Si2-O5-C6 165°; Si2-O5-C6-C7 -161°; O5-C6-C7-C8 55°; O5-C6-N14-C15 56° | 0.88 |
| 3 | C1-Si2-O5-C6 180°; Si2-O5-C6-C7 -151°; O5-C6-C7-C8 61°; O5-C6-N14-C15 53° | 1.93 |
| 4 | C1-Si2-O5-C6 -171°; Si2-O5-C6-C7 -159°; O5-C6-C7-C8 165°; O5-C6-N14-C15 -143° | 3.09 |
| 5 | C1-Si2-O5-C6 42°; Si2-O5-C6-C7 -177°; O5-C6-C7-C8 62°; O5-C6-N14-C15 -113° | 3.40 |